Vibrations (calculated, gas phase, harmonic)

C[Si](C)(CNC(=O)[C@@H]1CCCCSC1)[C@H]1CC[C@@H]2CCC[C@H]21, C18H33NOSSi

Harmonic vibrations (cm^-1): 29, 32, 44, 46, 62, 74, 81, 103, 112, 130, 143, 156, 158, 170, 174, 187, 200, 204, 216, 237, 256, 264, 284, 295, 299, 333, 341, 362, 395, 414, 503, 517, 566, 581, 591, 597, 630, 631, 646, 660, 688, 694, 703, 717, 736, 760, 767, 781, 796, 804, 816, 829, 844, 859, 866, 889, 891, 897, 907, 931, 931, 960, 962, 979, 991, 1000, 1007, 1008, 1049, 1065, 1100, 1101, 1114, 1122, 1135, 1139, 1149, 1174, 1176, 1202, 1205, 1210, 1222, 1237, 1243, 1248, 1261, 1268, 1273, 1280, 1288, 1294, 1296, 1301, 1312, 1316, 1319, 1322, 1325, 1327, 1330, 1334, 1362, 1371, 1376, 1387, 1395, 1403, 1406, 1460, 1462, 1464, 1469, 1473, 1485, 1486, 1489, 1492, 1496, 1498, 1508, 1514, 1517, 1517, 1570, 1727, 2953, 2995, 3004, 3009, 3023, 3025, 3028, 3035, 3036, 3038, 3042, 3047, 3048, 3052, 3055, 3056, 3065, 3067, 3076, 3082, 3086, 3091, 3094, 3097, 3102, 3103, 3107, 3108, 3109, 3110, 3112, 3116, 3543
Zero-point energy: 306.4 kcal/mol
Entropy at 298.15 K (vibrations below 60 cm^-1 counted as 60): 691.9 J/(mol K)
Rotational constants (GHz): 0.343, 0.188, 0.167

CO[C@@H](O[C@@H]1CC[C@@]1(N)OC)C(C)(C)[C@@]1(NO)CCO[C@H]1NN, C14H30N4O5

Harmonic vibrations (cm^-1): 12, 19, 26, 62, 84, 98, 101, 106, 121, 134, 140, 166, 169, 178, 188, 200, 209, 223, 228, 238, 258, 264, 278, 302, 309, 312, 337, 343, 346, 361, 367, 379, 381, 395, 416, 435, 468, 507, 517, 554, 577, 610, 649, 661, 686, 729, 763, 807, 819, 831, 841, 862, 889, 917, 931, 935, 937, 948, 961, 979, 986, 990, 996, 1004, 1016, 1018, 1040, 1048, 1055, 1066, 1108, 1124, 1134, 1145, 1155, 1163, 1173, 1175, 1180, 1184, 1185, 1191, 1220, 1224, 1225, 1242, 1249, 1253, 1255, 1269, 1283, 1285, 1294, 1307, 1323, 1337, 1344, 1375, 1382, 1385, 1389, 1397, 1401, 1420, 1448, 1471, 1483, 1483, 1484, 1493, 1496, 1501, 1504, 1507, 1515, 1518, 1519, 1525, 1529, 1536, 1583, 1662, 1674, 2967, 3014, 3018, 3028, 3029, 3043, 3058, 3075, 3078, 3095, 3101, 3102, 3106, 3111, 3118, 3124, 3134, 3142, 3146, 3149, 3153, 3169, 3174, 3447, 3504, 3517, 3548, 3565, 3599, 3806
Zero-point energy: 292.5 kcal/mol
Entropy at 298.15 K (vibrations below 60 cm^-1 counted as 60): 697.7 J/(mol K)
Rotational constants (GHz): 0.545, 0.139, 0.138